Isomers, calculated (isolated molecules, 298.15 K)

C10H17F3N2O2S (±0.012 eV)

| isomer | relative enthalpy (eV) |
| --- | --- |
| NS(=O)(=O)[C@@H]1CC[C@H]2CCN[C@@]2(C(F)(F)F)CC1 | 0.000 |
| NS(=O)(=O)[C@@H]1CC[C@@H]2CCN[C@@]2(C(F)(F)F)CC1 | 0.140 |
| NS(=O)(=O)[C@@H]1CC[C@@H]2CCN[C@]2(C(F)(F)F)CC1 | 0.071 |
| NS(=O)(=O)[C@@H]1CC[C@H]2CCN[C@]2(C(F)(F)F)CC1 | 0.159 |

C8H15NOS (±0.009 eV)

| isomer | relative enthalpy (eV) |
| --- | --- |
| C1CC[C@@H]2CSN[C@H]2COC1 | 0.065 |
| C1CC[C@@H]2CSN[C@@H]2COC1 | 0.000 |

C10H10ClNOS (±0.03 eV)

| isomer | relative enthalpy (eV) |
| --- | --- |
| CSC[C@@](O)(C#N)c1ccc(Cl)cc1 | 0.195 |
| CS/C=N/C(=O)Cc1ccc(Cl)cc1 | 0.000 |
| C[S@@](=O)/N=C/C=C/c1ccc(Cl)cc1 | 1.060 |
| C[S@@](=O)C[C@@H](C#N)c1ccc(Cl)cc1 | 0.739 |

C6H8F3NO3 (±0.01 eV)

| isomer | relative enthalpy (eV) |
| --- | --- |
| CC(=O)CC/C(=N\O)OC(F)(F)F | 0.000 |
| CC(=O)CC/C(=N/O)OC(F)(F)F | 0.029 |

C11H18N4O2 (±0.012 eV)

| isomer | relative enthalpy (eV) |
| --- | --- |
| CC(C)[C@@H]1CC[C@H](CNC(=O)c2cnon2)N1 | 0.006 |
| CC(C)[C@@H]1CC[C@@H](CNC(=O)c2cnon2)N1 | 0.000 |

C16H22ClN3O2 (±0.014 eV)

| isomer | relative enthalpy (eV) |
| --- | --- |
| COC1([C@@H](CN)[C@H]2CC[C@@H](C#Cc3nnc(Cl)o3)CC2)CC1 | 0.033 |
| COC1([C@@H](CN)[C@H]2CC[C@H](C#Cc3nnc(Cl)o3)CC2)CC1 | 0.000 |

C12H16N2O3 (±0.03 eV)

| isomer | relative enthalpy (eV) |
| --- | --- |
| CC(C)CC(=O)NCc1ccc([N+](=O)[O-])cc1 | 2.971 |
| CN(C)CC(=O)OC(=O)Cc1ccc(N)cc1 | 0.844 |
| COc1ccc(CC(=O)NCNC(C)=O)cc1 | 0.323 |
| CN(CCC(=O)O)C(=O)Cc1ccc(N)cc1 | 0.000 |

C9H15N3O3S (±0.03 eV)

| isomer | relative enthalpy (eV) |
| --- | --- |
| C[C@@H](c1cn(C)nn1)S(=O)(=O)[C@H]1CCCO1 | 0.000 |
| C#C[C@@H]1C[C@H](C(=O)S(N)(=O)=O)[C@@H](N(C)C)N1 | 1.240 |